# Calculated geometry (isolated molecules, Å, at the energy minimum)

## O=C(N[C@H]1CCCCO1)c1ncn[nH]1, C8H12N4O2

Rotational constants (GHz): 2.200, 0.305, 0.284

26
O=C(N[C@H]1CCCCO1)c1ncn[nH]1
O 0.2598 0.1740 2.3834
C 0.4482 0.9575 1.4620
N 0.4129 0.6470 0.1595
C 0.1663 -0.6980 -0.2979
C -1.3102 -1.0559 -0.2964
C -1.4964 -2.4425 -0.9029
C -0.8296 -2.4965 -2.2726
C 0.6130 -2.0386 -2.1632
O 0.7065 -0.7363 -1.5973
C 0.7393 2.3844 1.7360
N 0.9724 3.3537 0.8693
C 1.1666 4.4264 1.6797
N 1.0661 4.1750 2.9760
N 0.7918 2.8584 2.9853
H 0.5929 1.3681 -0.5221
H 0.7092 -1.3863 0.3620
H -1.8393 -0.3053 -0.8874
H -1.6786 -1.0107 0.7283
H -1.0388 -3.1879 -0.2462
H -2.5550 -2.6893 -0.9742
H -0.8566 -3.5063 -2.6848
H -1.3557 -1.8396 -2.9679
H 1.0907 -1.9697 -3.1372
H 1.1860 -2.7397 -1.5439
H 1.3852 5.4136 1.3140
H 0.6532 2.3445 3.8385

## CCc1ccc(Cl)s1, C6H7ClS

Rotational constants (GHz): 3.868, 0.814, 0.705

15
CCc1ccc(Cl)s1
C 0.9002 0.8299 -1.9982
C 1.3193 0.0580 -0.7494
C 0.1769 -0.2457 0.1684
C -0.0306 0.2028 1.4411
C -1.2374 -0.2757 2.0291
C -1.9202 -1.0844 1.1742
Cl -3.4105 -1.8727 1.4677
S -1.1202 -1.2703 -0.3367
H 0.4400 1.7788 -1.7270
H 0.1761 0.2628 -2.5823
H 1.7617 1.0320 -2.6329
H 1.8142 -0.8699 -1.0425
H 2.0488 0.6364 -0.1812
H 0.6641 0.8571 1.9469
H -1.5825 -0.0390 3.0228

## CN[C@H](Nc1cccs1)c1cncnc1, C10H12N4S

Rotational constants (GHz): 0.940, 0.363, 0.305

27
CN[C@H](Nc1cccs1)c1cncnc1
C 2.2651 -0.8999 1.6388
N 0.8504 -0.5658 1.5649
C 0.1693 -1.2087 0.4650
N 0.7289 -0.9921 -0.8768
C 1.0240 0.3094 -1.2798
C 0.3963 1.4863 -0.9645
C 0.9833 2.6061 -1.6272
C 2.0339 2.2709 -2.4226
S 2.3373 0.5770 -2.3732
C -1.3039 -0.8596 0.4899
C -2.0790 -0.8315 -0.6651
N -3.3853 -0.5616 -0.6485
C -3.9138 -0.3171 0.5500
N -3.2805 -0.3149 1.7212
C -1.9744 -0.5908 1.6788
H 2.3692 -1.9785 1.7606
H 2.6989 -0.4214 2.5131
H 2.8380 -0.5928 0.7571
H 0.7400 0.4385 1.4901
H 0.2663 -2.2864 0.6230
H 1.4752 -1.6366 -1.0824
H -0.4641 1.5571 -0.3182
H 0.6255 3.6179 -1.5159
H 2.6413 2.9073 -3.0418
H -1.6276 -1.0216 -1.6298
H -4.9723 -0.0950 0.5735
H -1.4421 -0.5961 2.6201

## O=C1[C@H](CCO)CC[C@@H]1Cl, C7H11ClO2

Rotational constants (GHz): 1.859, 0.759, 0.657

21
O=C1[C@H](CCO)CC[C@@H]1Cl
O 0.4833 -2.0463 0.4525
C -0.0305 -0.9786 0.6855
C -0.3227 0.1379 -0.3105
C 0.8267 0.5417 -1.2332
C 1.1846 -0.4587 -2.3255
O 1.9648 -1.5456 -1.8835
C -0.8673 1.2765 0.5596
C -1.5127 0.5713 1.7568
C -0.5511 -0.5617 2.0609
Cl 0.8817 0.0487 2.9503
H -1.1427 -0.2556 -0.9257
H 1.7185 0.7589 -0.6411
H 0.5279 1.4751 -1.7180
H 1.7821 0.0464 -3.0827
H 0.2652 -0.8054 -2.8144
H 1.4978 -1.9701 -1.1532
H -0.0416 1.9023 0.9008
H -1.5673 1.9092 0.0185
H -1.6819 1.2181 2.6133
H -2.4695 0.1331 1.4612
H -0.9452 -1.3974 2.6284

## O[C@H](c1ccccc1)C1(/C=C/c2ccncn2)CCC1, C17H18N2O

Rotational constants (GHz): 0.468, 0.239, 0.183

38
O[C@H](c1ccccc1)C1(/C=C/c2ccncn2)CCC1
O 0.1205 2.6045 -2.3238
C 0.0318 1.9456 -1.0681
C 1.3892 1.5442 -0.5406
C 2.3943 1.1164 -1.4074
C 3.6233 0.6977 -0.9074
C 3.8592 0.7003 0.4630
C 2.8622 1.1293 1.3329
C 1.6363 1.5511 0.8317
C -0.8800 0.7279 -1.2519
C -1.1266 0.1042 0.0828
C -0.8780 -1.1589 0.4409
C -1.1386 -1.6705 1.7889
C -0.8466 -2.9943 2.1149
C -1.0997 -3.4066 3.4124
N -1.6068 -2.5904 4.3388
C -1.8531 -1.3461 3.9224
N -1.6498 -0.8393 2.7119
C -2.2393 0.9900 -1.9727
C -2.0315 -0.3329 -2.7390
C -0.5290 -0.2521 -2.3957
H 0.7517 3.3216 -2.2325
H -0.4461 2.6076 -0.3349
H 2.2129 1.1184 -2.4731
H 4.3961 0.3698 -1.5886
H 4.8148 0.3761 0.8501
H 3.0394 1.1396 2.3991
H 0.8624 1.8832 1.5122
H -1.5612 0.7571 0.8348
H -0.4434 -1.8623 -0.2575
H -0.4334 -3.6707 1.3808
H -0.8899 -4.4212 3.7259
H -2.2655 -0.6697 4.6599
H -2.1595 1.8539 -2.6280
H -3.1187 1.0804 -1.3373
H -2.5148 -1.1663 -2.2329
H -2.3014 -0.3456 -3.7918
H 0.0173 0.2760 -3.1740
H 0.0015 -1.1682 -2.1460